Geometry of CCCN(C=O)CCC(=O)O, C7H13NO3 (calculated, isolated molecules, Å, at the energy minimum)

Rotational constants (GHz): 1.362, 0.699, 0.514

24
C7H13NO3
C -0.36 -1.85 2.82
C -0.91 -0.85 1.82
C -0.23 -1.00 0.46
N -0.69 -0.03 -0.52
C -1.61 -0.36 -1.45
O -2.11 0.42 -2.24
C -0.30 1.37 -0.42
C 0.60 1.80 -1.56
C 1.96 1.16 -1.51
O 2.42 0.57 -0.56
O 2.64 1.34 -2.65
H -0.52 -2.87 2.48
H 0.71 -1.70 2.97
H -0.85 -1.74 3.79
H -0.76 0.17 2.18
H -1.99 -0.98 1.69
H -0.42 -1.99 0.06
H 0.85 -0.89 0.57
H -1.87 -1.43 -1.44
H -1.20 1.98 -0.43
H 0.22 1.50 0.53
H 0.75 2.88 -1.54
H 0.13 1.57 -2.52
H 3.51 0.93 -2.52